Bond dissociation enthalpy by substituent (calculated, gas phase, 298.15 K, from a machine-learned potential, ±0.03 eV):

substituent: molecule | product | bond dissociation enthalpy (eV)
- cyclopropyl: [N-]=[N+]=CCC(=O)OCC1CC1 | [CH2]C=[N+]=[N-] + O=[C]OCC1CC1 | 3.191
- phenyl: [N-]=[N+]=CCC(=O)OCc1ccccc1 | [CH2]C=[N+]=[N-] + O=[C]OCc1ccccc1 | 3.201
- H: COC(=O)CC=[N+]=[N-] | CO[C]=O + [CH2]C=[N+]=[N-] | 3.211
- acetoxy: CC(=O)OCOC(=O)CC=[N+]=[N-] | CC(=O)OCO[C]=O + [CH2]C=[N+]=[N-] | 3.216
- bromo: [N-]=[N+]=CCC(=O)OCBr | [CH2]C=[N+]=[N-] + O=[C]OCBr | 3.254
- acetyl: CC(=O)COC(=O)CC=[N+]=[N-] | CC(=O)CO[C]=O + [CH2]C=[N+]=[N-] | 3.289
- carboxy: [N-]=[N+]=CCC(=O)OCC(=O)O | [CH2]C=[N+]=[N-] + O=[C]OCC(=O)O | 3.294

- cyano: Cc1ccc(CC(=O)CC#N)cc1 | Cc1ccc(C[C]=O)cc1 + [CH2]C#N | 3.313
- carbamoyl: Cc1ccc(CC(=O)CC(N)=O)cc1 | Cc1ccc(C[C]=O)cc1 + [CH2]C(N)=O | 3.558
- silyl: Cc1ccc(CC(=O)C[SiH3])cc1 | Cc1ccc(C[C]=O)cc1 + [CH2][SiH3] | 3.642
- cyclobutyl: Cc1ccc(CC(=O)CC2CCC2)cc1 | Cc1ccc(C[C]=O)cc1 + [CH2]C1CCC1 | 3.648
- H: CC(=O)Cc1ccc(C)cc1 | [CH3] + Cc1ccc(C[C]=O)cc1 | 3.680
- methoxymethyl: COCCC(=O)Cc1ccc(C)cc1 | [CH2]COC + Cc1ccc(C[C]=O)cc1 | 3.696
- difluoromethyl: Cc1ccc(CC(=O)CC(F)F)cc1 | Cc1ccc(C[C]=O)cc1 + [CH2]C(F)F | 3.704
- 2-hydroxyethyl: Cc1ccc(CC(=O)CCCO)cc1 | Cc1ccc(C[C]=O)cc1 + [CH2]CCO | 3.782

- acetamido: CC(=O)NCC(N)CC(N)=O | CC(=O)NCC([NH])CC(N)=O + [H] | 4.349
- benzyl: NC(=O)CC(N)CCc1ccccc1 | [NH]C(CCc1ccccc1)CC(N)=O + [H] | 4.349
- tert-butyl: CC(C)(C)CC(N)CC(N)=O | CC(C)(C)CC([NH])CC(N)=O + [H] | 4.361
- ethyl: CCCC(N)CC(N)=O | CCCC([NH])CC(N)=O + [H] | 4.363
- cyclopropyl: NC(=O)CC(N)CC1CC1 | [NH]C(CC(N)=O)CC1CC1 + [H] | 4.367
- hydroxymethyl: NC(=O)CC(N)CCO | [NH]C(CCO)CC(N)=O + [H] | 4.369
- amino: NCC(N)CC(N)=O | [NH]C(CN)CC(N)=O + [H] | 4.374
- aminomethyl: NCCC(N)CC(N)=O | [NH]C(CCN)CC(N)=O + [H] | 4.381
- ethynyl: C#CCC(N)CC(N)=O | C#CCC([NH])CC(N)=O + [H] | 4.387
- formyl: NC(=O)CC(N)CC=O | [NH]C(CC=O)CC(N)=O + [H] | 4.390
- methoxycarbonyl: COC(=O)CC(N)CC(N)=O | COC(=O)CC([NH])CC(N)=O + [H] | 4.394
- isopropyl: CC(C)CC(N)CC(N)=O | CC(C)CC([NH])CC(N)=O + [H] | 4.398
- mercapto: NC(=O)CC(N)CS | [NH]C(CS)CC(N)=O + [H] | 4.401
- cyano: N#CCC(N)CC(N)=O | N#CCC([NH])CC(N)=O + [H] | 4.403
- fluoro: NC(=O)CC(N)CF | [NH]C(CF)CC(N)=O + [H] | 4.404
- bromo: NC(=O)CC(N)CBr | [NH]C(CBr)CC(N)=O + [H] | 4.404
- phenyl: NC(=O)CC(N)Cc1ccccc1 | [NH]C(CC(N)=O)Cc1ccccc1 + [H] | 4.418
- methylsulfonyl: CS(=O)(=O)CC(N)CC(N)=O | CS(=O)(=O)CC([NH])CC(N)=O + [H] | 4.430
- nitro: NC(=O)CC(N)C[N+](=O)[O-] | [NH]C(CC(N)=O)C[N+](=O)[O-] + [H] | 4.436
- trifluoromethyl: NC(=O)CC(N)CC(F)(F)F | [NH]C(CC(N)=O)CC(F)(F)F + [H] | 4.453